# Computed reaction thermochemistry (gas phase, 298.15 K, ±0.02 to 0.05 eV)

reaction: reaction enthalpy (eV)
CC(=O)Oc1cccc(C=CCS)c1 + hydrogen bromide (Br) -> CC(=O)Oc1cccc(C(Br)CCS)c1: -0.628
CC(=O)Oc1cccc(C=CCS)c1 + water (O) -> CC(=O)Oc1cccc(CC(O)CS)c1: -0.431
CC(=O)Oc1cccc(C=CCS)c1 + hydrogen ([H][H]) -> CC(=O)Oc1cccc(CCCS)c1: -1.186
CC(=O)Oc1cccc(C=CCS)c1 + methane (C) -> ethane (CC) + O=COc1cccc(C=CCS)c1: 0.439
CC(=O)Oc1cccc(C=CCS)c1 + chlorine (ClCl) -> CC(=O)Oc1cc(C=CCS)ccc1Cl + hydrogen chloride (Cl): -1.231
CC(=O)Oc1cccc(C=CCS)c1 + water (O) -> acetic acid (CC(=O)O) + Oc1cccc(C=CCS)c1: -0.095
CC(=O)Oc1cccc(C=CCS)c1 + hydrogen bromide (Br) -> CC(=O)Oc1cccc(CC(Br)CS)c1: -0.691
CC(=O)Oc1cccc(C=CCS)c1 + bromine (BrBr) -> CC(=O)Oc1cccc(C(Br)C(Br)CS)c1: -1.102
CN(COc1ccccc1)N=O + nitric acid (O[N+](=O)[O-]) -> CN(COc1cccc([N+](=O)[O-])c1)N=O + water (O): -1.255
CN(COc1ccccc1)N=O + chlorine (ClCl) -> CN(COc1ccc(Cl)cc1)N=O + hydrogen chloride (Cl): -1.251
CN(COc1ccccc1)N=O + chlorine (ClCl) -> CN(COc1ccccc1Cl)N=O + hydrogen chloride (Cl): -1.141
CN(COc1ccccc1)N=O + nitric acid (O[N+](=O)[O-]) -> CN(COc1ccccc1[N+](=O)[O-])N=O + water (O): -1.051
CN(COc1ccccc1)N=O + chlorine (ClCl) -> O=NN(CCl)COc1ccccc1 + hydrogen chloride (Cl): -1.178
CN(COc1ccccc1)N=O + chlorine (ClCl) -> CN(N=O)C(Cl)Oc1ccccc1 + hydrogen chloride (Cl): -1.232
CC(=O)Nc1ccnc(-c2ccccc2)c1 + nitric acid (O[N+](=O)[O-]) -> CC(=O)Nc1ccnc(-c2cccc([N+](=O)[O-])c2)c1 + water (O): -1.345
CC(=O)Nc1ccnc(-c2ccccc2)c1 + chlorine (ClCl) -> CC(=O)Nc1ccnc(-c2ccc(Cl)cc2)c1 + hydrogen chloride (Cl): -1.290
CC(=O)Nc1ccnc(-c2ccccc2)c1 + chlorine (ClCl) -> O=C(CCl)Nc1ccnc(-c2ccccc2)c1 + hydrogen chloride (Cl): -1.156
CC(=O)Nc1ccnc(-c2ccccc2)c1 + methane (C) -> ethane (CC) + O=CNc1ccnc(-c2ccccc2)c1: 0.388
CC(=O)Nc1ccnc(-c2ccccc2)c1 + chlorine (ClCl) -> CC(=O)Nc1ccnc(-c2cccc(Cl)c2)c1 + hydrogen chloride (Cl): -1.286
CC(=O)Nc1ccnc(-c2ccccc2)c1 + water (O) -> acetic acid (CC(=O)O) + Nc1ccnc(-c2ccccc2)c1: 0.010
CC(=O)Nc1ccnc(-c2ccccc2)c1 + nitric acid (O[N+](=O)[O-]) -> CC(=O)Nc1cc(-c2ccccc2)ncc1[N+](=O)[O-] + water (O): -1.303
O=C(C=CCCc1ccccc1)C[N+](=O)[O-] + chlorine (ClCl) -> O=C(C=CCCc1cccc(Cl)c1)C[N+](=O)[O-] + hydrogen chloride (Cl): -1.274
O=C(C=CCCc1ccccc1)C[N+](=O)[O-] + methane (C) -> CC=CCCc1ccccc1 + O=CC[N+](=O)[O-]: 0.571
O=C(C=CCCc1ccccc1)C[N+](=O)[O-] + hydrogen bromide (Br) -> O=C(C[N+](=O)[O-])C(Br)CCCc1ccccc1: -0.602
O=C(C=CCCc1ccccc1)C[N+](=O)[O-] + methylamine (CN) -> CN=C(C=CCCc1ccccc1)C[N+](=O)[O-] + water (O): -0.095
O=C(C=CCCc1ccccc1)C[N+](=O)[O-] + hydrogen chloride (Cl) -> O=C(C[N+](=O)[O-])C(Cl)CCCc1ccccc1: -0.421
O=C(C=CCCc1ccccc1)C[N+](=O)[O-] + hydrogen ([H][H]) -> O=C(CCCCc1ccccc1)C[N+](=O)[O-]: -1.201
O=C(C=CCCc1ccccc1)C[N+](=O)[O-] + 3 hydrogen ([H][H]) -> NCC(=O)C=CCCc1ccccc1 + 2 water (O): -4.626
O=C(C=CCCc1ccccc1)C[N+](=O)[O-] + water (O) -> O=C(CC(O)CCc1ccccc1)C[N+](=O)[O-]: -0.464
CSc1cccc(C(=O)c2cccc3[nH]cnc23)c1 + hydrogen ([H][H]) -> CSc1cccc(C(O)c2cccc3[nH]cnc23)c1: -0.653
CSc1cccc(C(=O)c2cccc3[nH]cnc23)c1 + chlorine (ClCl) -> CSc1cccc(C(=O)c2cc(Cl)cc3[nH]cnc23)c1 + hydrogen chloride (Cl): -1.233
CSc1cccc(C(=O)c2cccc3[nH]cnc23)c1 + water (O) -> CSc1cccc(C(O)(O)c2cccc3[nH]cnc23)c1: -0.201
CSc1cccc(C(=O)c2cccc3[nH]cnc23)c1 + chlorine (ClCl) -> O=C(c1cccc(SCCl)c1)c1cccc2[nH]cnc12 + hydrogen chloride (Cl): -1.194
CSc1cccc(C(=O)c2cccc3[nH]cnc23)c1 + chlorine (ClCl) -> CSc1cc(C(=O)c2cccc3[nH]cnc23)ccc1Cl + hydrogen chloride (Cl): -1.209
CSc1cccc(C(=O)c2cccc3[nH]cnc23)c1 + methylamine (CN) -> CN=C(c1cccc(SC)c1)c1cccc2[nH]cnc12 + water (O): -0.109
CSc1cccc(C(=O)c2cccc3[nH]cnc23)c1 + methane (C) -> CSc1cccc(C)c1 + O=Cc1cccc2[nH]cnc12: 0.361
NC(=O)c1ccc(O)[nH]1 + water (O) -> ammonia (N) + O=C(O)c1ccc(O)[nH]1: 0.028
NC(=O)c1ccc(O)[nH]1 + chlorine (ClCl) -> NC(=O)c1cc(Cl)c(O)[nH]1 + hydrogen chloride (Cl): -1.202
NC(=O)c1ccc(O)[nH]1 + nitric acid (O[N+](=O)[O-]) -> NC(=O)c1[nH]c(O)cc1[N+](=O)[O-] + water (O): -1.350
NC(=O)c1ccc(O)[nH]1 + chlorine (ClCl) -> NC(=O)c1[nH]c(O)cc1Cl + hydrogen chloride (Cl): -1.234
NC(=O)c1ccc(O)[nH]1 + methane (C) -> Cc1ccc(O)[nH]1 + formamide (NC=O): 0.579
CCC(O)COOC + methane (C) -> ethane (CC) + COOCC(C)O: 0.111
CCC(O)COOC + hydrogen ([H][H]) -> CCC(O)CO + methanol (CO): -2.921
CCC(O)COOC + chlorine (ClCl) -> COOCC(O)C(C)Cl + hydrogen chloride (Cl): -1.300
CCC(O)COOC -> CCC(=O)COOC + hydrogen ([H][H]): 0.699
CCC(O)COOC + chlorine (ClCl) -> CCC(O)(Cl)COOC + hydrogen chloride (Cl): -1.457
CCC(O)COOC -> CCC=COOC + water (O): 0.486
CCC(O)COOC -> CC=CCOOC + water (O): 0.506
CSN1CC(CO)CC1=O -> C=C1CC(=O)N(SC)C1 + water (O): 0.390
CSN1CC(CO)CC1=O + chlorine (ClCl) -> CSN1CC(CO)C(Cl)C1=O + hydrogen chloride (Cl): -1.168
CSN1CC(CO)CC1=O + chlorine (ClCl) -> CSN1CC(Cl)(CO)CC1=O + hydrogen chloride (Cl): -1.370
CSN1CC(CO)CC1=O -> CSN1CC(C=O)CC1=O + hydrogen ([H][H]): 0.798
CSN1CC(CO)CC1=O + methane (C) -> methanol (CO) + CSN1CC(C)CC1=O: 0.249
CC(=O)OCOC(=O)NCC1CC1 + water (O) -> CC(=O)OCOC(=O)O + aminomethylcyclopropane (NCC1CC1): 0.443
CC(=O)OCOC(=O)NCC1CC1 + methane (C) -> methylcyclopropane (CC1CC1) + CNC(=O)OCOC(C)=O: 0.223
CC(=O)OCOC(=O)NCC1CC1 + chlorine (ClCl) -> CC(=O)OC(Cl)OC(=O)NCC1CC1 + hydrogen chloride (Cl): -1.212
CC(=O)OCOC(=O)NCC1CC1 + hydrogen ([H][H]) -> CC(=O)OCOC(=O)NCC(C)C: -1.651
CC(=O)OCOC(=O)NCC1CC1 + water (O) -> acetic acid (CC(=O)O) + O=C(NCC1CC1)OCO: -0.069
CC(=O)OCOC(=O)NCC1CC1 + water (O) -> CC(=O)OCO + O=C(O)NCC1CC1: -0.056
CC(=O)OCOC(=O)NCC1CC1 + hydrogen ([H][H]) -> CCCCNC(=O)OCOC(C)=O: -1.559
CC(=O)OCOC(=O)NCC1CC1 + chlorine (ClCl) -> CC(=O)OCOC(=O)NCC1CC1Cl + hydrogen chloride (Cl): -1.172
CC(=O)Oc1cccc(NCS(C)(=O)=O)c1 + chlorine (ClCl) -> CC(=O)Oc1ccc(Cl)c(NCS(C)(=O)=O)c1 + hydrogen chloride (Cl): -1.279
CC(=O)Oc1cccc(NCS(C)(=O)=O)c1 + water (O) -> acetic acid (CC(=O)O) + CS(=O)(=O)CNc1cccc(O)c1: -0.140
CC(=O)Oc1cccc(NCS(C)(=O)=O)c1 + nitric acid (O[N+](=O)[O-]) -> CC(=O)Oc1cc(NCS(C)(=O)=O)cc([N+](=O)[O-])c1 + water (O): -1.363
CC(=O)Oc1cccc(NCS(C)(=O)=O)c1 + chlorine (ClCl) -> CC(=O)Oc1cccc(NCS(C)(=O)=O)c1Cl + hydrogen chloride (Cl): -1.297
CC(=O)Oc1cccc(NCS(C)(=O)=O)c1 + methane (C) -> ethane (CC) + CS(=O)(=O)CNc1cccc(OC=O)c1: 0.344
CC(=O)Oc1cccc(NCS(C)(=O)=O)c1 + nitric acid (O[N+](=O)[O-]) -> CC(=O)Oc1cccc(NCS(C)(=O)=O)c1[N+](=O)[O-] + water (O): -1.114
CC(=O)Oc1cccc(NCS(C)(=O)=O)c1 + chlorine (ClCl) -> CS(=O)(=O)CNc1cccc(OC(=O)CCl)c1 + hydrogen chloride (Cl): -1.023
CC(=O)Oc1cccc(NCS(C)(=O)=O)c1 + chlorine (ClCl) -> CC(=O)Oc1cccc(NCS(=O)(=O)CCl)c1 + hydrogen chloride (Cl): -1.038
O=CC(Cc1ccc(C(F)(F)F)cc1)C1CO1 + methanol (CO) -> COC(O)C(Cc1ccc(C(F)(F)F)cc1)C1CO1: -0.550
O=CC(Cc1ccc(C(F)(F)F)cc1)C1CO1 + chlorine (ClCl) -> O=CC(Cc1ccc(C(F)(F)F)cc1)C1(Cl)CO1 + hydrogen chloride (Cl): -1.340
O=CC(Cc1ccc(C(F)(F)F)cc1)C1CO1 + methane (C) -> formaldehyde (C=O) + CC(Cc1ccc(C(F)(F)F)cc1)C1CO1: 0.389
O=CC(Cc1ccc(C(F)(F)F)cc1)C1CO1 + chlorine (ClCl) -> O=CC(Cl)(Cc1ccc(C(F)(F)F)cc1)C1CO1 + hydrogen chloride (Cl): -1.244
O=CC(Cc1ccc(C(F)(F)F)cc1)C1CO1 + water (O) -> OC(O)C(Cc1ccc(C(F)(F)F)cc1)C1CO1: -0.415
O=CC(Cc1ccc(C(F)(F)F)cc1)C1CO1 + nitric acid (O[N+](=O)[O-]) -> O=CC(Cc1ccc(C(F)(F)F)cc1[N+](=O)[O-])C1CO1 + water (O): -1.153
O=CC(Cc1ccc(C(F)(F)F)cc1)C1CO1 + hydrogen cyanide (C#N) -> N#CC(O)C(Cc1ccc(C(F)(F)F)cc1)C1CO1: -0.675
O=CC(Cc1ccc(C(F)(F)F)cc1)C1CO1 + water (O) -> O=CC(Cc1ccc(C(F)(F)F)cc1)C(O)CO: -1.014